Calculated reaction energies (gas phase, 298.15 K, ±3 kJ/mol)

reaction	type	reaction enthalpy (kJ/mol)	ΔG (kJ/mol)
C=CCC=CCN + hydrogen ([H][H]) -> C=CCCCCN	hydrogenation of the C=C bond	-117.9	-82.1
C=CCC=CCN + 1,3-butadiene (C=CC=C) -> NCC=CCC1CC=CCC1	Diels-Alder reaction with 1,3-butadiene	-167.3	-105.3
C=CCC=CNC(C)=O + chlorine (ClCl) -> C=CCC=CNC(=O)CCl + hydrogen chloride (Cl)	chlorination of a saturated carbon	-110.1	-107.7
C=CCC=CNC(C)=O + hydrogen ([H][H]) -> C=CCCCNC(C)=O	hydrogenation of the C=C bond	-108.4	-72.7
C=CCC=COC(C)=O + hydrogen ([H][H]) -> CCCC=COC(C)=O	hydrogenation of the C=C bond	-127.8	-90.5
C=CCC=COC(C)=O + bromine (BrBr) -> CC(=O)OC=CCC(Br)CBr	addition of bromine to the C=C bond	-126.8	-76.1